## Calculated enthalpies of isomers (isolated molecules, 298.15 K)

### C3H4N4O (±0.4 kcal/mol)

isomer: relative enthalpy (kcal/mol)
- ONc1cncnn1: 76.6
- O/N=C\c1c[nH]nn1: 69.4
- O/N=C\c1cn[nH]n1: 67.2
- O/N=C\c1ncn[nH]1: 51.8
- ONc1ncncn1: 44.5
- NC(=O)c1ncn[nH]1: 0.0

### C14H15F3N2OS (±0.3 kcal/mol)

- OCc1cnnc2c1[C@](F)(/C=C(\C(F)F)C1CC1)CCS2: 2.6
- OCc1cnnc2c1[C@](F)(/C=C(/C(F)F)C1CC1)CCS2: 0.0

### C12H13ClO3 (±0.7 kcal/mol)

- O=C(/C=C(\O)c1ccc(Cl)cc1)CCCO: 18.3
- C[C@H](Cc1ccc(Cl)cc1)OC(=O)CC=O: 14.5
- O=C(CCCl)OC(=O)CCc1ccccc1: 4.7
- CCCC(=O)OC(=O)Cc1ccc(Cl)cc1: 3.4
- Cc1ccc(CC(=O)OC(=O)CCCl)cc1: 2.3
- CC(=O)CC[C@H](C(=O)O)c1ccc(Cl)cc1: 0.0

### C13H18F3N5OS (±0.3 kcal/mol)

- N[C@H](/N=N\c1cccc(C(F)(F)F)n1)N1CCCS[C@@H]1CCO: 9.3
- N[C@H](/N=N/c1cccc(C(F)(F)F)n1)N1CCCS[C@@H]1CCO: 3.7
- N[C@H](/N=N/c1cccc(C(F)(F)F)n1)N1CCCS[C@H]1CCO: 0.0